Geometry of O=S(=O)(c1ccccc1)[C@H]1[C@H]2CCCC[C@H]2[C@H](C(F)(F)F)S[C@@H]1F, C16H18F4O2S2 (calculated, isolated molecules, Å, at the energy minimum):

Rotational constants (GHz): 0.328, 0.161, 0.132

42
O=S(=O)(c1ccccc1)[C@H]1[C@H]2CCCC[C@H]2[C@H](C(F)(F)F)S[C@@H]1F C16H18F4O2S2
H 0.410 4.074 0.016
F 0.756 -2.290 0.615
H 2.331 4.316 -1.550
C 2.075 3.345 -1.125
H 1.924 1.664 1.098
C 0.211 1.293 -0.180
C -3.699 -3.142 0.710
H -1.987 -4.598 3.254
F 0.764 -1.629 -2.489
H 0.060 0.773 -2.222
C 0.843 1.178 -1.577
C -2.292 -3.841 2.546
H -0.616 -0.663 -0.490
C 0.997 2.160 0.809
C 1.333 3.515 0.195
C -3.101 -1.889 0.722
F 2.859 -1.594 -2.995
S -1.328 -0.048 1.653
H -0.907 -2.354 3.277
H -3.418 -1.111 0.043
C 1.093 -0.949 0.735
H 1.716 2.455 -3.077
H -3.761 -5.089 1.607
H 0.405 2.289 1.716
C 1.795 -0.826 -2.776
O -2.309 0.918 1.247
O -0.620 0.107 2.894
F 1.506 -0.212 -3.935
C -0.110 -0.121 0.313
S 2.608 -0.594 -0.162
C -3.292 -4.115 1.619
C -1.682 -2.593 2.564
C 1.217 2.563 -2.112
C -2.094 -1.633 1.648
H 3.020 2.821 -0.946
H -4.483 -3.357 -0.001
H 1.337 -0.778 1.783
H 2.929 0.750 -2.010
H 1.927 4.098 0.898
H -0.752 1.785 -0.337
C 2.042 0.202 -1.686
H 0.295 3.121 -2.293